Calculated proton affinities (isolated molecules, 298.15 K, machine-learned potential, ±0.019 eV)

**OCc1nc(S)cs1**

ion formed	atom	proton affinity (eV)
OCc1[nH+]c(S)cs1	N	9.501
OCc1nc([SH2+])cs1	S	8.199

**OCc1nccs1**

ion formed	atom	proton affinity (eV)
OCc1[nH+]ccs1	N	9.594

**Oc1csc(O)n1**

ion formed	atom	proton affinity (eV)
Oc1csc(O)[nH+]1	N	9.141
Oc1nc([OH2+])cs1	O	7.476
Oc1csc([OH2+])n1	O	7.045

**Oc1csc(S)n1**

ion formed	atom	proton affinity (eV)
Oc1csc(S)[nH+]1	N	9.241
Oc1csc([SH2+])n1	S	7.763
[OH2+]c1csc(S)n1	O	7.469